# Isomers of C8H13Br (computed, isolated molecules, 298.15 K, machine-learned potential, ±0.018 eV)

| isomer | ΔH relative to the lowest isomer listed (eV) |
| --- | --- |
| CC#C[C@@H](Br)CC(C)C | 0.335 |
| CC(C)(C)CC#CCBr | 0.315 |
| C=CCC[C@@H](Br)CC=C | 0.000 |